**Conformers of CC(=O)O[C@H](C)F, computed (isolated molecules, atoms numbered as in the SMILES, hydrogens last, ±0.004 eV)**

conformer: shape | energy above the lowest (eV)
1: C1-C2-O4-C5 -177°; C2-O4-C5-C6 -160° | 0.000
2: C1-C2-O4-C5 -177°; C2-O4-C5-C6 -89° | 0.045
3: C1-C2-O4-C5 179°; C2-O4-C5-C6 60° | 0.153
4: C1-C2-O4-C5 5°; C2-O4-C5-C6 -169° | 0.234